Calculated acidities (isolated molecules, 298.15 K, machine-learned potential, ±0.02 eV)

CC(=O)OCPC(=O)O:

ion formed	atom	deprotonation enthalpy (eV)
CC(=O)OCPC(=O)[O-]	O	14.364
[CH2-]C(=O)OCPC(=O)O	C	15.067

CC(=O)OPCC(C)C:

ion formed	atom	deprotonation enthalpy (eV)
[CH2-]C(=O)OPCC(C)C	C	15.714

CC(=O)OPC[N+](=O)[O-]:

ion formed	atom	deprotonation enthalpy (eV)
CC(=O)OP[CH-][N+](=O)[O-]	C	14.576
[CH2-]C(=O)OPC[N+](=O)[O-]	C	15.312

CC(C)(C)CPCO:

ion formed	atom	deprotonation enthalpy (eV)
CC(C)(C)CPC[O-]	O	15.745